Relaxed molecules: calculated positions (Å); atoms in the order of the SMILES, hydrogens last

{"atoms": ["C", "C", "C", "C", "C", "C", "C", "C", "Cl", "H", "H", "H", "H", "H", "H", "H", "H", "H"],
 "positions": [[-2.499, -2.661, -0.32], [-1.805, -1.96, -1.01], [-0.957, -1.105, -1.837], [-0.075, -0.163, -1.065], [-0.056, -0.051, 0.266], [0.803, 0.856, 1.024], [0.738, 0.902, 2.362], [1.795, 1.713, 0.304], [1.001, 3.053, -0.595], [-3.117, -3.285, 0.278], [-1.588, -0.526, -2.515], [-0.334, -1.736, -2.476], [0.558, 0.468, -1.677], [-0.72, -0.676, 0.852], [0.046, 0.274, 2.906], [1.37, 1.566, 2.934], [2.479, 2.182, 1.003], [2.358, 1.149, -0.433]]}

Bonds of each atom but hydrogen, with their lengths:
C1: C2 1.204, H10 1.062
C2: C1 1.204, C3 1.461
C3: C2 1.461, C4 1.504, H11 1.092, H12 1.093
C4: C3 1.504, C5 1.336, H13 1.083
C5: C4 1.336, C6 1.461, H14 1.084
C6: C5 1.461, C7 1.340, C8 1.496
C7: C6 1.340, H15 1.081, H16 1.081
C8: C6 1.496, Cl9 1.798, H17 1.085, H18 1.085
Cl9: C8 1.798

Double bonds: C4=C5, C6=C7
Triple bond: C1#C2

C4=C5 E: C3 and C6 on opposite sides

SMILES: C#CC/C=C/C(=C)CCl

{"atoms": ["C", "O", "C", "C", "Cl", "N", "C", "C", "C", "C", "C", "C", "C", "C", "H", "H", "H", "H", "H", "H", "H", "H", "H", "H", "H", "H", "H", "H"],
 "positions": [[2.231, 1.813, 3.168], [1.569, 0.549, 3.211], [1.472, -0.088, 2.031], [0.814, -1.427, 2.213], [2.054, -2.7, 2.416], [1.894, 0.433, 0.957], [1.753, -0.339, -0.274], [0.381, -0.209, -0.892], [-0.216, -1.301, -1.516], [-1.466, -1.183, -2.117], [-2.153, 0.029, -2.108], [-3.488, 0.167, -2.784], [-1.556, 1.116, -1.47], [-0.308, 1.004, -0.871], [2.22, 2.179, 4.188], [1.704, 2.495, 2.505], [3.249, 1.692, 2.807], [0.216, -1.691, 1.349], [0.207, -1.425, 3.112], [2.498, 0.045, -0.972], [1.982, -1.398, -0.123], [0.297, -2.254, -1.531], [-1.915, -2.047, -2.59], [-4.035, -0.774, -2.771], [-4.099, 0.924, -2.296], [-3.365, 0.464, -3.826], [-2.076, 2.065, -1.441], [0.135, 1.857, -0.375]]}

Bonds of each atom but hydrogen, with their lengths:
C1: O2 1.428, H15 1.084, H16 1.087, H17 1.087
O2: C1 1.428, C3 1.344
C3: O2 1.344, C4 1.503, N6 1.266
C4: C3 1.503, Cl5 1.789, H18 1.083, H19 1.085
Cl5: C4 1.789
N6: C3 1.266, C7 1.460
C7: N6 1.460, C8 1.510, H20 1.091, H21 1.094
C8: C7 1.510, C9 1.392, C14 1.395
C9: C8 1.392, C10 1.392, H22 1.082
C10: C9 1.392, C11 1.393, H23 1.083
C11: C10 1.393, C12 1.503, C13 1.395
C12: C11 1.503, H24 1.089, H25 1.088, H26 1.090
C13: C11 1.395, C14 1.389, H27 1.083
C14: C8 1.395, C13 1.389, H28 1.082

Double bond: C3=N6
Aromatic bonds: C8:C9, C8:C14, C9:C10, C10:C11, C11:C13, C13:C14

C3=N6 E: O2 and C7 on opposite sides

SMILES: CO/C(CCl)=N/Cc1ccc(C)cc1